Calculated positions (Å), relaxed molecules. Atoms in no particular order

19
C5H9BO4
H 0.748 -1.422 0.840
H 1.497 -0.939 2.366
C -0.828 0.841 0.741
H -2.115 0.141 -2.962
B 2.450 -0.074 0.534
O 2.358 0.091 -0.801
C -2.748 -0.224 -2.158
H -1.505 1.635 1.017
C -1.125 0.159 -0.526
O -0.358 -0.529 -1.172
H -3.782 0.057 -2.324
C 0.182 0.504 1.557
O 3.650 0.225 1.110
H 3.659 0.073 2.054
H 0.283 1.101 2.457
H 1.474 -0.145 -1.115
H -2.649 -1.303 -2.086
C 1.189 -0.585 1.381
O -2.381 0.392 -0.918

Bonds of each atom but hydrogen, with their lengths:
C3: H8 1.079, C9 1.469, C12 1.341
B5: O6 1.348, O13 1.364, C18 1.603
O6: B5 1.348, H16 0.967
C7: H4 1.086, H11 1.084, H17 1.086, O19 1.432
C9: C3 1.469, O10 1.216, O19 1.336
O10: C9 1.216
C12: C3 1.341, H15 1.085, C18 1.494
O13: B5 1.364, H14 0.956
C18: H1 1.090, H2 1.091, B5 1.603, C12 1.494
O19: C7 1.432, C9 1.336

Double bonds: C3=C12, C9=O10

SMILES: COC(=O)/C=C\CB(O)O

Atoms in the order of the SMILES: C7, O19, C9, O10, C3, C12, C18, B5, O6, O13

26
C8H15BrOS
H -2.233 -2.720 -2.376
H -1.828 -1.277 -0.378
O -1.340 2.053 0.468
H -0.902 -3.783 -1.886
Br 2.247 0.392 -1.438
C 0.991 1.331 1.533
C 0.621 -0.186 -0.486
C 0.265 -1.574 -0.938
H -1.172 -2.747 0.375
H 0.562 3.760 2.943
H 1.550 1.955 0.835
H -0.607 -0.870 -2.803
H 1.754 -0.665 1.265
H 1.479 1.357 2.509
C -0.169 -1.786 -2.403
S -0.644 2.058 1.780
H 0.574 -2.160 -3.103
H -0.135 0.531 -0.798
H 0.473 4.067 1.174
H 0.016 -0.590 1.507
H 1.051 -2.279 -0.661
C 0.859 -0.096 1.011
C -1.127 -2.103 -0.500
C -0.071 3.735 2.056
C -1.260 -2.755 -1.894
H -0.952 4.351 2.210

Bonds of each atom but hydrogen, with their lengths:
O3: S16 1.485
Br5: C7 1.971
C6: H11 1.090, H14 1.092, S16 1.806, C22 1.525
C7: Br5 1.971, C8 1.503, H18 1.088, C22 1.518
C8: C7 1.503, C15 1.543, H21 1.092, C23 1.552
C15: C8 1.543, H12 1.091, H17 1.087, C25 1.545
S16: O3 1.485, C6 1.806, C24 1.794
C22: C6 1.525, C7 1.518, H13 1.091, H20 1.096
C23: H2 1.090, C8 1.552, H9 1.087, C25 1.545
C24: H10 1.090, S16 1.794, H19 1.088, H26 1.086
C25: H1 1.086, H4 1.089, C15 1.545, C23 1.545

Double bond: O3=S16

SMILES: C[S@@](=O)CC[C@@H](Br)C1CCC1

Atoms in the order of the SMILES: C24, S16, O3, C6, C22, C7, Br5, C8, C15, C25, C23

31
C14H13NO3
N -1.882 -3.689 1.959
H 1.112 3.074 0.229
H -0.088 1.506 2.640
C 0.673 2.214 0.724
H 0.585 3.477 3.908
O -2.957 -4.043 1.499
H -0.231 1.135 -4.008
H 2.124 -0.864 -3.803
H 1.428 -0.504 1.805
O -1.256 -4.292 2.816
C 0.422 2.322 2.146
C -1.430 -0.562 -0.014
C -0.076 -2.024 1.937
H -1.952 0.007 -0.770
C 0.788 3.401 2.851
C -1.989 -1.734 0.471
H 0.429 -2.612 2.687
C 1.633 0.064 -3.556
C 0.725 0.044 -2.345
H 0.590 -0.898 -1.840
C 0.166 0.164 -3.753
H 1.297 4.229 2.377
H 2.210 0.967 -3.683
C 0.469 -0.847 1.441
C 0.386 1.154 -0.060
C -0.199 -0.101 0.466
O 0.932 2.365 -2.020
C -1.299 -2.445 1.441
H -2.940 -2.100 0.116
C 0.695 1.278 -1.524
H -0.367 -0.691 -4.138

Bonds of each atom but hydrogen, with their lengths:
N1: O6 1.222, O10 1.221, C28 1.468
C4: H2 1.085, C11 1.448, C25 1.349
O6: N1 1.222
O10: N1 1.221
C11: H3 1.082, C4 1.448, C15 1.340
C12: H14 1.081, C16 1.386, C26 1.399
C13: H17 1.079, C24 1.389, C28 1.385
C15: H5 1.079, C11 1.340, H22 1.081
C16: C12 1.386, C28 1.387, H29 1.079
C18: H8 1.079, C19 1.514, C21 1.484, H23 1.079
C19: C18 1.514, H20 1.077, C21 1.520, C30 1.482
C21: H7 1.080, C18 1.484, C19 1.520, H31 1.079
C24: H9 1.082, C13 1.389, C26 1.398
C25: C4 1.349, C26 1.481, C30 1.501
C26: C12 1.399, C24 1.398, C25 1.481
O27: C30 1.218
C28: N1 1.468, C13 1.385, C16 1.387
C30: C19 1.482, C25 1.501, O27 1.218

Double bonds: N1=O6, C4=C25, C11=C15, O27=C30
Aromatic bonds: C12:C16, C12:C26, C13:C24, C13:C28, C16:C28, C24:C26

SMILES: C=C/C=C(/C(=O)C1CC1)c1ccc([N+](=O)[O-])cc1

Atoms in the order of the SMILES: C15, C11, C4, C25, C30, O27, C19, C18, C21, C26, C24, C13, C28, N1, O6, O10, C16, C12

28
C14H13N
C -0.631 -1.626 1.434
C 0.620 2.409 2.017
H -0.781 -2.193 2.345
C 0.797 0.341 0.818
H 0.105 -2.544 -4.243
C -0.346 1.845 2.843
H 2.181 3.321 0.046
C -0.852 -2.268 0.276
C -0.742 0.527 2.657
C -0.809 -1.716 -1.088
C -0.309 -2.486 -2.137
H -1.494 0.088 3.300
H -0.789 2.434 3.634
H 0.925 3.436 2.166
C 1.210 1.658 1.000
C -1.250 -0.021 -2.730
N -0.750 -0.746 -3.736
H 0.072 -3.482 -1.954
C -0.293 -1.960 -3.423
H -1.633 0.956 -2.994
H 1.250 -0.253 0.035
C -0.190 -0.233 1.623
H 2.271 1.810 -0.862
H -1.725 0.188 -0.650
C 2.292 2.242 0.136
H 3.276 2.046 0.564
C -1.302 -0.450 -1.412
H -1.099 -3.322 0.333

Bonds of each atom but hydrogen, with their lengths:
C1: H3 1.083, C8 1.342, C22 1.473
C2: C6 1.391, H14 1.082, C15 1.395
C4: C15 1.392, H21 1.082, C22 1.397
C6: C2 1.391, C9 1.389, H13 1.081
C8: C1 1.342, C10 1.472, H28 1.084
C9: C6 1.389, H12 1.082, C22 1.397
C10: C8 1.472, C11 1.394, C27 1.397
C11: C10 1.394, H18 1.082, C19 1.390
C15: C2 1.395, C4 1.392, C25 1.503
C16: N17 1.337, H20 1.082, C27 1.387
N17: C16 1.337, C19 1.334
C19: H5 1.083, C11 1.390, N17 1.334
C22: C1 1.473, C4 1.397, C9 1.397
C25: H7 1.088, C15 1.503, H23 1.088, H26 1.091
C27: C10 1.397, C16 1.387, H24 1.080

Double bond: C1=C8
Aromatic bonds: C2:C6, C2:C15, C4:C15, C4:C22, C6:C9, C9:C22, C10:C11, C10:C27, C11:C19, C16:N17, C16:C27, N17:C19

SMILES: Cc1cccc(/C=C\c2ccncc2)c1

Atoms in the order of the SMILES: C25, C15, C2, C6, C9, C22, C1, C8, C10, C27, C16, N17, C19, C11, C4

28
C12H13ClO2
H 1.821 4.913 1.468
C 0.195 1.039 1.657
O -1.128 -1.270 0.809
C 0.863 2.194 2.025
H -0.246 -0.735 -2.073
H 0.667 2.643 2.990
C 1.791 2.791 1.167
C -0.020 -1.450 -1.281
H -0.627 -3.190 -2.395
C 2.034 2.195 -0.067
C -0.861 -2.701 -1.447
H -4.315 -2.996 -0.996
C -2.332 -2.351 -1.466
H 3.360 4.242 0.938
H 1.044 -1.682 -1.349
O -2.745 -1.356 -2.017
H 2.751 2.642 -0.743
H -0.662 -3.420 -0.654
C 0.441 0.445 0.416
H -0.525 0.576 2.317
C -0.302 -0.791 0.054
C -3.296 -3.271 -0.752
H 1.575 0.596 -1.409
H -3.118 -3.204 0.319
C 2.490 4.059 1.566
C 1.368 1.034 -0.443
H 2.817 4.016 2.603
Cl -3.038 -4.969 -1.236

Bonds of each atom but hydrogen, with their lengths:
C2: C4 1.384, C19 1.398, H20 1.081
O3: C21 1.217
C4: C2 1.384, H6 1.082, C7 1.398
C7: C4 1.398, C10 1.392, C25 1.502
C8: H5 1.091, C11 1.517, H15 1.091, C21 1.515
C10: C7 1.392, H17 1.082, C26 1.390
C11: C8 1.517, H9 1.092, C13 1.512, H18 1.089
C13: C11 1.512, O16 1.210, C22 1.512
O16: C13 1.210
C19: C2 1.398, C21 1.487, C26 1.394
C21: O3 1.217, C8 1.515, C19 1.487
C22: H12 1.083, C13 1.512, H24 1.088, Cl28 1.784
C25: H1 1.089, C7 1.502, H14 1.088, H27 1.088
C26: C10 1.390, C19 1.394, H23 1.081
Cl28: C22 1.784

Double bonds: O3=C21, C13=O16
Aromatic bonds: C2:C4, C2:C19, C4:C7, C7:C10, C10:C26, C19:C26

SMILES: Cc1ccc(C(=O)CCC(=O)CCl)cc1

Atoms in the order of the SMILES: C25, C7, C4, C2, C19, C21, O3, C8, C11, C13, O16, C22, Cl28, C26, C10

21
C11H9Cl
H -0.331 -3.324 1.488
H 0.410 1.217 2.911
C -0.188 2.557 1.430
H -1.310 1.254 2.609
H 0.228 1.169 -2.721
H 0.139 -3.135 -0.932
C -0.206 0.057 1.226
C -0.337 1.277 2.116
C 0.178 -0.992 -0.927
H -0.554 -1.288 2.868
C 0.437 0.183 -3.103
H 0.040 4.552 0.378
C -0.350 -1.206 1.807
H 0.648 -1.872 -2.862
C 0.041 -2.243 -0.327
C 0.444 -0.930 -2.367
H 0.179 1.137 -0.564
C -0.067 3.614 0.864
C 0.057 0.155 -0.130
C -0.224 -2.348 1.034
Cl 0.762 0.162 -4.796

Bonds of each atom but hydrogen, with their lengths:
C3: C8 1.460, C18 1.205
C7: C8 1.516, C13 1.398, C19 1.385
C8: H2 1.093, C3 1.460, H4 1.091, C7 1.516
C9: C15 1.394, C16 1.466, C19 1.402
C11: H5 1.078, C16 1.334, Cl21 1.724
C13: C7 1.398, H10 1.084, C20 1.385
C15: H6 1.082, C9 1.394, C20 1.391
C16: C9 1.466, C11 1.334, H14 1.084
C18: C3 1.205, H12 1.062
C19: C7 1.385, C9 1.402, H17 1.081
C20: H1 1.082, C13 1.385, C15 1.391
Cl21: C11 1.724

Double bond: C11=C16
Triple bond: C3#C18
Aromatic bonds: C7:C13, C7:C19, C9:C15, C9:C19, C13:C20, C15:C20

SMILES: C#CCc1cccc(/C=C/Cl)c1

Atoms in the order of the SMILES: C18, C3, C8, C7, C13, C20, C15, C9, C16, C11, Cl21, C19